## Calculated conformers of CC(C)(C)CC(=O)c1cccc(C(F)(F)F)c1 (gas phase, atoms numbered as in the SMILES, hydrogens last, ±0.1 kcal/mol)

{"conformer": "1", "shape": "C1-C2-C5-C6 -62°; C2-C5-C6-O7 -1°; C5-C6-C8-C9 -180°; C11-C12-C13-F14 -93°", "delta_e_kcal_per_mol": 0.00}
{"conformer": "2", "shape": "C1-C2-C5-C6 -60°; C2-C5-C6-O7 -84°; C5-C6-C8-C9 -167°; C11-C12-C13-F14 -91°", "delta_e_kcal_per_mol": 0.12}
{"conformer": "3", "shape": "C1-C2-C5-C6 -62°; C2-C5-C6-O7 0°; C5-C6-C8-C9 1°; C11-C12-C13-F14 -23°", "delta_e_kcal_per_mol": 0.32}
{"conformer": "4", "shape": "C1-C2-C5-C6 60°; C2-C5-C6-O7 84°; C5-C6-C8-C9 -12°; C11-C12-C13-F14 -172°", "delta_e_kcal_per_mol": 0.51}
{"conformer": "5", "shape": "C1-C2-C5-C6 -62°; C2-C5-C6-O7 81°; C5-C6-C8-C9 -3°; C11-C12-C13-F14 -97°", "delta_e_kcal_per_mol": 0.56}